**Computed geometry and vibrations of CC(C)(C)[C@@H]1C[C@H]1/C=C\c1ccc([N+](=O)[O-])cc1, C15H19NO2 (isolated molecules, Å, at the energy minimum)**

37
CC(C)(C)[C@@H]1C[C@H]1/C=C\c1ccc([N+](=O)[O-])cc1
C 2.30 -1.53 0.20
C 1.78 -1.35 1.63
C 2.45 -2.38 2.54
C 2.13 0.06 2.11
C 0.28 -1.53 1.74
C -0.47 -2.62 1.05
C -0.69 -1.17 0.63
C -1.96 -0.53 0.98
C -2.56 0.49 0.35
C -2.04 1.24 -0.81
C -2.94 1.67 -1.80
C -2.50 2.37 -2.91
C -1.14 2.67 -3.01
N -0.67 3.41 -4.18
O 0.53 3.64 -4.26
O -1.49 3.76 -5.01
C -0.23 2.29 -2.04
C -0.69 1.58 -0.94
H 3.39 -1.44 0.20
H 1.91 -0.76 -0.47
H 2.05 -2.51 -0.20
H 2.10 -2.27 3.57
H 3.54 -2.25 2.54
H 2.23 -3.39 2.20
H 3.21 0.23 2.07
H 1.81 0.21 3.14
H 1.65 0.82 1.49
H -0.09 -1.29 2.74
H -1.28 -3.10 1.58
H 0.06 -3.25 0.35
H -0.25 -0.90 -0.32
H -2.49 -0.97 1.82
H -3.55 0.79 0.69
H -3.99 1.43 -1.70
H -3.17 2.70 -3.68
H 0.81 2.56 -2.15
H 0.00 1.31 -0.15

Harmonic vibrations (cm^-1): 24, 28, 36, 54, 63, 103, 136, 162, 211, 227, 257, 268, 274, 283, 303, 318, 330, 362, 383, 398, 421, 442, 477, 493, 525, 561, 591, 637, 681, 712, 716, 751, 780, 802, 851, 857, 869, 882, 896, 913, 946, 949, 951, 960, 987, 990, 999, 1019, 1032, 1034, 1056, 1068, 1110, 1120, 1130, 1134, 1156, 1198, 1222, 1228, 1240, 1258, 1280, 1306, 1328, 1330, 1343, 1385, 1400, 1401, 1411, 1429, 1435, 1466, 1486, 1489, 1492, 1501, 1510, 1517, 1525, 1535, 1579, 1645, 1646, 1688, 3024, 3026, 3034, 3100, 3101, 3104, 3106, 3108, 3112, 3126, 3136, 3141, 3165, 3190, 3196, 3206, 3231, 3232, 3234
Zero-point energy: 8.466 eV
Entropy at 298.15 K (vibrations below 60 cm^-1 counted as 60): 561.6 J/(mol K)
Rotational constants (GHz): 0.789, 0.187, 0.161